## Conformers, computed (gas phase, atoms numbered as in the SMILES, hydrogens last, ±0.4 kJ/mol)

### CNC[C@@H]1[C@H](C)NC[C@@H]1N

| conformer | shape | ΔE (kJ/mol) |
| --- | --- | --- |
| 1 | C1-N2-C3-C4 -171°; N2-C3-C4-C5 66°; C8-C9-N10-H26 175°; hydrogen bond N2-H···N7 2.21 Å | 0.0 |
| 2 | C1-N2-C3-C4 -174°; N2-C3-C4-C5 59°; C8-C9-N10-H26 177°; hydrogen bond N2-H···N10 2.29 Å | 4.1 |
| 3 | C1-N2-C3-C4 68°; N2-C3-C4-C5 171°; C8-C9-N10-H26 64° | 5.7 |
| 4 | C1-N2-C3-C4 71°; N2-C3-C4-C5 179°; C8-C9-N10-H26 174° | 9.4 |
| 5 | C1-N2-C3-C4 -177°; N2-C3-C4-C5 -174°; C8-C9-N10-H26 71° | 10.5 |

### CNC[C@H]1[C@H](C)NC[C@@H]1N

| conformer | shape | ΔE (kJ/mol) |
| --- | --- | --- |
| 1 | C1-N2-C3-C4 -178°; N2-C3-C4-C5 176°; C8-C9-N10-H26 -176° | 0.0 |
| 2 | C1-N2-C3-C4 175°; N2-C3-C4-C5 169°; C8-C9-N10-H26 61°; hydrogen bond N2-H···N10 2.29 Å | 0.7 |
| 3 | C1-N2-C3-C4 -73°; N2-C3-C4-C5 -177°; C8-C9-N10-H26 -179° | 2.6 |
| 4 | C1-N2-C3-C4 -76°; N2-C3-C4-C5 -177°; C8-C9-N10-H26 -57° | 6.3 |
| 5 | C1-N2-C3-C4 -72°; N2-C3-C4-C5 175°; C8-C9-N10-H26 -54° | 6.8 |